# Deprotonation enthalpies of CS(=O)(=O)C1CCN(C(N)=O)CC1, computed (gas phase, 298.15 K, ±0.6 kcal/mol)

| ion formed | atom | deprotonation enthalpy (kcal/mol) |
| --- | --- | --- |
| CS(=O)(=O)C1CCN(C([NH-])=O)CC1 | N | 349.6 |
| [CH2-]S(=O)(=O)C1CCN(C(N)=O)CC1 | C | 360.8 |
| CS(=O)(=O)[C-]1CCN(C(N)=O)CC1 | C | 362.4 |